Calculated geometry and vibrations (gas phase, Å, at the energy minimum)

**FC/C=C/C=C\c1ccccc1, C11H11F**

Harmonic vibrations (cm^-1): 37, 38, 97, 107, 170, 193, 216, 294, 388, 415, 432, 477, 510, 564, 626, 684, 713, 751, 787, 820, 861, 863, 941, 978, 985, 993, 1006, 1016, 1022, 1031, 1050, 1097, 1103, 1153, 1173, 1200, 1217, 1245, 1267, 1308, 1327, 1332, 1358, 1405, 1448, 1481, 1515, 1532, 1621, 1646, 1659, 1704, 3053, 3108, 3148, 3159, 3165, 3171, 3176, 3183, 3193, 3201, 3210
Zero-point energy: 118.1 kcal/mol
Entropy at 298.15 K (vibrations below 60 cm^-1 counted as 60): 437.5 J/(mol K)
Rotational constants (GHz): 2.017, 0.381, 0.336

23
FC/C=C/C=C\c1ccccc1
H -3.737 0.995 0.031
C -1.671 0.609 0.192
H 0.605 0.626 -1.358
H 4.544 -0.461 -0.082
H -3.319 2.921 1.683
H 1.253 -3.104 0.635
H 3.006 1.142 -1.171
H -0.892 -2.642 -0.630
H -0.706 1.024 0.458
H -2.720 -1.199 -0.341
C -2.708 2.785 0.790
C -2.761 1.383 0.299
H 3.659 -2.597 0.808
C 1.265 -0.065 -0.852
C 2.623 0.219 -0.759
F -3.218 3.649 -0.177
C 3.489 -0.684 -0.153
C -1.727 -0.781 -0.221
C 0.749 -1.257 -0.334
H -1.684 3.088 1.003
C -0.677 -1.602 -0.414
C 1.636 -2.169 0.248
C 2.991 -1.883 0.346

**FC/C=C\C=C/c1ccccc1, C11H11F**

Harmonic vibrations (cm^-1): 27, 45, 51, 112, 159, 207, 240, 286, 393, 414, 455, 468, 561, 587, 626, 706, 719, 734, 779, 805, 827, 863, 939, 978, 988, 992, 1006, 1013, 1016, 1022, 1049, 1056, 1101, 1135, 1173, 1201, 1215, 1246, 1271, 1289, 1328, 1358, 1375, 1421, 1468, 1485, 1514, 1531, 1619, 1641, 1654, 1698, 3055, 3122, 3152, 3167, 3175, 3181, 3183, 3188, 3192, 3200, 3209
Zero-point energy: 118.2 kcal/mol
Entropy at 298.15 K (vibrations below 60 cm^-1 counted as 60): 438.8 J/(mol K)
Rotational constants (GHz): 2.783, 0.350, 0.323

23
FC/C=C\C=C/c1ccccc1
C 3.353 1.149 -0.823
H 4.529 -0.550 -1.412
C -1.302 -0.562 0.949
H -3.955 -0.004 0.778
C -3.760 -0.816 1.475
H -2.137 -2.170 1.998
H 0.304 -1.190 -1.174
C -0.374 1.334 -0.375
H -0.548 2.341 -0.737
H 2.567 -2.043 -1.631
H 4.204 1.811 -0.736
C 2.435 -1.017 -1.319
C 2.076 1.628 -0.562
C -2.331 -1.233 1.491
H -0.315 -0.995 1.044
H -4.099 -0.525 2.470
C 1.158 -0.540 -1.048
C 0.962 0.787 -0.651
C -1.382 0.729 0.285
H 1.935 2.661 -0.274
H -2.310 1.280 0.368
F -4.547 -1.897 1.084
C 3.537 -0.177 -1.200

**Fc1ccc(/C=C/C=C/Br)cc1, C10H8BrF**

Harmonic vibrations (cm^-1): 22, 51, 55, 124, 153, 225, 232, 268, 367, 398, 410, 422, 465, 523, 570, 646, 719, 754, 776, 805, 825, 840, 873, 880, 941, 958, 974, 1003, 1032, 1114, 1156, 1179, 1203, 1236, 1272, 1300, 1309, 1325, 1331, 1356, 1446, 1550, 1622, 1639, 1656, 1682, 3144, 3161, 3174, 3182, 3196, 3212, 3216, 3217
Zero-point energy: 93.2 kcal/mol
Entropy at 298.15 K (vibrations below 60 cm^-1 counted as 60): 451.1 J/(mol K)
Rotational constants (GHz): 4.500, 0.145, 0.140

20
Fc1ccc(/C=C/C=C/Br)cc1
H 0.744 0.478 1.750
C 1.896 -1.422 -2.482
C -1.212 0.719 1.068
C 2.023 -0.598 -0.254
Br -3.638 2.421 4.039
H 2.598 -0.401 0.641
C -2.983 1.670 2.448
H -1.926 0.599 0.261
C 0.549 -1.107 -2.552
F 2.485 -1.984 -3.549
H -0.002 -1.316 -3.457
C 0.069 0.337 0.913
C 2.650 -1.178 -1.351
H -1.009 1.431 3.115
C 0.666 -0.264 -0.279
H -3.731 1.567 1.677
H -1.110 -0.285 -1.504
H 3.697 -1.439 -1.335
C -1.707 1.300 2.297
C -0.059 -0.529 -1.448

**Fc1ccc(/C=C/C=C\Br)cc1, C10H8BrF**

Harmonic vibrations (cm^-1): 19, 49, 75, 132, 147, 198, 280, 352, 355, 417, 427, 452, 530, 543, 572, 645, 704, 705, 735, 798, 825, 840, 872, 882, 933, 957, 976, 999, 1032, 1104, 1116, 1179, 1208, 1241, 1271, 1290, 1321, 1325, 1344, 1366, 1446, 1550, 1620, 1640, 1656, 1682, 3141, 3153, 3183, 3183, 3199, 3217, 3219, 3237
Zero-point energy: 93.4 kcal/mol
Entropy at 298.15 K (vibrations below 60 cm^-1 counted as 60): 446.7 J/(mol K)
Rotational constants (GHz): 2.085, 0.196, 0.179

20
Fc1ccc(/C=C/C=C\Br)cc1
C -3.350 -0.083 -0.568
C -0.603 -0.361 -0.289
Br 3.739 2.402 1.871
H -3.339 -1.986 -1.536
H 1.387 1.207 0.864
H -0.876 -2.238 -1.288
H 1.221 -1.479 -0.597
C 4.078 0.746 1.042
C -2.632 0.926 0.054
F -4.679 0.057 -0.701
H -0.699 1.568 0.671
C 1.718 0.278 0.418
C -1.368 -1.352 -0.911
C -2.744 -1.224 -1.056
H 3.466 -0.946 0.041
C 3.130 -0.015 0.485
C 0.840 -0.558 -0.167
C -1.260 0.781 0.189
H -3.147 1.802 0.418
H 5.120 0.474 1.062